# Bonds broken and formed (computed, gas phase, 298.15 K, bond dissociation enthalpies in kcal/mol, ±0.5 kcal/mol)

C=CC1CCN(OC)CC1 + N → C=CN + CON1CCCCC1
Broken: C-C in C=CC1CCN(OC)CC1 98.8, N-H in N 107.2
Formed: C-N in C=CN 102.1, C-H in CON1CCCCC1 99.4
ΔH = 206.0 - 201.5 = 4.5 kcal/mol

COC(C)CC(C)=O + OO → CC(=O)CC(C)O + COO
Broken: C-O in COC(C)CC(C)=O 86.1, O-O in OO 50.1
Formed: C-O in CC(=O)CC(C)O 98.0, O-O in COO 44.1
ΔH = 136.2 - 142.1 = -5.9 kcal/mol

CNc1cncc(C)c1 + ClCl → CCl + CNc1cncc(Cl)c1
Broken: C-C in CNc1cncc(C)c1 103.4, Cl-Cl in ClCl 57.8
Formed: C-Cl in CCl 83.6, C-Cl in CNc1cncc(Cl)c1 96.6
ΔH = 161.2 - 180.2 = -19.0 kcal/mol

CC(CCN)Cc1ccccc1 + ClCl → CC(CCN)Cc1ccc(Cl)cc1 + Cl
Broken: C-H in CC(CCN)Cc1ccccc1 112.8, Cl-Cl in ClCl 57.8
Formed: C-Cl in CC(CCN)Cc1ccc(Cl)cc1 97.3, H-Cl in Cl 103.0
ΔH = 170.6 - 200.3 = -29.7 kcal/mol

C#CC(C)C + C → C#CC + CCC
Broken: C-C in C#CC(C)C 123.3, C-H in C 104.7
Formed: C-C in C#CC 126.2, C-H in CCC 98.4
ΔH = 228.0 - 224.6 = 3.4 kcal/mol